**Bond dissociation enthalpy by substituent (computed, gas phase, 298.15 K, machine-learned potential, ±0.02 eV)**

{"substituent": "cyano", "molecule": "N#Cc1cccc(C(=O)NCBr)c1", "product": "N#Cc1c[c]ccc1 + O=[C]NCBr", "bond_dissociation_enthalpy_ev": 4.415}
{"substituent": "bromo", "molecule": "O=C(NCBr)c1cccc(Br)c1", "product": "O=[C]NCBr + Brc1c[c]ccc1", "bond_dissociation_enthalpy_ev": 4.417}
{"substituent": "chloro", "molecule": "O=C(NCBr)c1cccc(Cl)c1", "product": "O=[C]NCBr + Clc1c[c]ccc1", "bond_dissociation_enthalpy_ev": 4.419}
{"substituent": "nitro", "molecule": "O=C(NCBr)c1cccc([N+](=O)[O-])c1", "product": "O=[C]NCBr + O=[N+]([O-])c1c[c]ccc1", "bond_dissociation_enthalpy_ev": 4.427}
{"substituent": "trifluoromethyl", "molecule": "O=C(NCBr)c1cccc(C(F)(F)F)c1", "product": "O=[C]NCBr + FC(F)(F)c1c[c]ccc1", "bond_dissociation_enthalpy_ev": 4.430}
{"substituent": "mercapto", "molecule": "O=C(NCBr)c1cccc(S)c1", "product": "O=[C]NCBr + Sc1c[c]ccc1", "bond_dissociation_enthalpy_ev": 4.438}
{"substituent": "formyl", "molecule": "O=Cc1cccc(C(=O)NCBr)c1", "product": "O=Cc1c[c]ccc1 + O=[C]NCBr", "bond_dissociation_enthalpy_ev": 4.439}
{"substituent": "hydroxymethyl", "molecule": "O=C(NCBr)c1cccc(CO)c1", "product": "O=[C]NCBr + OCc1c[c]ccc1", "bond_dissociation_enthalpy_ev": 4.448}
{"substituent": "ethyl", "molecule": "CCc1cccc(C(=O)NCBr)c1", "product": "CCc1c[c]ccc1 + O=[C]NCBr", "bond_dissociation_enthalpy_ev": 4.453}
{"substituent": "methylthio", "molecule": "CSc1cccc(C(=O)NCBr)c1", "product": "CSc1c[c]ccc1 + O=[C]NCBr", "bond_dissociation_enthalpy_ev": 4.458}
{"substituent": "hydroxy", "molecule": "O=C(NCBr)c1cccc(O)c1", "product": "O=[C]NCBr + Oc1c[c]ccc1", "bond_dissociation_enthalpy_ev": 4.461}
{"substituent": "cyclopropyl", "molecule": "O=C(NCBr)c1cccc(C2CC2)c1", "product": "O=[C]NCBr + [c]1cccc(C2CC2)c1", "bond_dissociation_enthalpy_ev": 4.463}
{"substituent": "carbamoyl", "molecule": "NC(=O)c1cccc(C(=O)NCBr)c1", "product": "NC(=O)c1c[c]ccc1 + O=[C]NCBr", "bond_dissociation_enthalpy_ev": 4.465}
{"substituent": "carboxy", "molecule": "O=C(O)c1cccc(C(=O)NCBr)c1", "product": "O=C(O)c1c[c]ccc1 + O=[C]NCBr", "bond_dissociation_enthalpy_ev": 4.466}
{"substituent": "acetyl", "molecule": "CC(=O)c1cccc(C(=O)NCBr)c1", "product": "CC(=O)c1c[c]ccc1 + O=[C]NCBr", "bond_dissociation_enthalpy_ev": 4.466}
{"substituent": "methoxy", "molecule": "COc1cccc(C(=O)NCBr)c1", "product": "COc1c[c]ccc1 + O=[C]NCBr", "bond_dissociation_enthalpy_ev": 4.468}
{"substituent": "acetoxy", "molecule": "CC(=O)Oc1cccc(C(=O)NCBr)c1", "product": "CC(=O)Oc1c[c]ccc1 + O=[C]NCBr", "bond_dissociation_enthalpy_ev": 4.473}
{"substituent": "aminomethyl", "molecule": "NCc1cccc(C(=O)NCBr)c1", "product": "NCc1c[c]ccc1 + O=[C]NCBr", "bond_dissociation_enthalpy_ev": 4.477}
{"substituent": "dimethylamino", "molecule": "CN(C)c1cccc(C(=O)NCBr)c1", "product": "CN(C)c1c[c]ccc1 + O=[C]NCBr", "bond_dissociation_enthalpy_ev": 4.478}
{"substituent": "acetamido", "molecule": "CC(=O)Nc1cccc(C(=O)NCBr)c1", "product": "CC(=O)Nc1c[c]ccc1 + O=[C]NCBr", "bond_dissociation_enthalpy_ev": 4.498}

{"substituent": "dimethylamino", "molecule": "CC(CN(C)C)OC(=O)Cc1ccc(Cl)cc1", "product": "CC([O])CN(C)C + O=[C]Cc1ccc(Cl)cc1", "bond_dissociation_enthalpy_ev": 4.345}
{"substituent": "bromo", "molecule": "CC(CBr)OC(=O)Cc1ccc(Cl)cc1", "product": "CC([O])CBr + O=[C]Cc1ccc(Cl)cc1", "bond_dissociation_enthalpy_ev": 4.402}
{"substituent": "trifluoromethyl", "molecule": "CC(CC(F)(F)F)OC(=O)Cc1ccc(Cl)cc1", "product": "CC([O])CC(F)(F)F + O=[C]Cc1ccc(Cl)cc1", "bond_dissociation_enthalpy_ev": 4.413}
{"substituent": "H", "molecule": "CC(C)OC(=O)Cc1ccc(Cl)cc1", "product": "CC(C)[O] + O=[C]Cc1ccc(Cl)cc1", "bond_dissociation_enthalpy_ev": 4.416}
{"substituent": "acetamido", "molecule": "CC(=O)NCC(C)OC(=O)Cc1ccc(Cl)cc1", "product": "CC(=O)NCC(C)[O] + O=[C]Cc1ccc(Cl)cc1", "bond_dissociation_enthalpy_ev": 4.453}
{"substituent": "isopropenyl", "molecule": "C=C(C)CC(C)OC(=O)Cc1ccc(Cl)cc1", "product": "C=C(C)CC(C)[O] + O=[C]Cc1ccc(Cl)cc1", "bond_dissociation_enthalpy_ev": 4.476}